Computed electron affinities of radicals (isolated molecules, 298.15 K, ±2 kJ/mol)

radical: anion | electron affinity (kJ/mol)
CN(C)c1c[nH]c2cc([NH])ccc12: CN(C)c1c[nH]c2cc([NH-])ccc12 | 139.7
CN(C)C1=C[N]c2cc(N)ccc21: CN(C)c1c[n-]c2cc(N)ccc12 | 169.3
CN(C)C1=C[N]c2cc(O)ccc21: CN(C)c1c[n-]c2cc(O)ccc12 | 183.2
CN(C)c1c[nH]c2cc([O])ccc12: CN(C)c1c[nH]c2cc([O-])ccc12 | 191.7
CN(C)C1=C[N]c2cc(F)ccc21: CN(C)c1c[n-]c2cc(F)ccc12 | 197.9
CN(C)c1ccc2c(c1)[N]C=C2C1CC1: CN(C)c1ccc2c(C3CC3)c[n-]c2c1 | 201.8
CN(C)C1=C[N]c2cc(Cl)ccc21: CN(C)c1c[n-]c2cc(Cl)ccc12 | 207.8
[CH2]S(=O)(=O)c1ccc2c(N(C)C)c[nH]c2c1: [CH2-]S(=O)(=O)c1ccc2c(N(C)C)c[nH]c2c1 | 216.1
CN(C)c1ccc2c(c1)[N]C=C2Br: CN(C)c1ccc2c(Br)c[n-]c2c1 | 233.6
CN(C)C1=C[N]c2cc(S(C)(=O)=O)ccc21: CN(C)c1c[n-]c2cc(S(C)(=O)=O)ccc12 | 241.2
CN(C)C1=C[N]c2cc([N+](=O)[O-])ccc21: CN(C)c1c[n-]c2cc([N+](=O)[O-])ccc12 | 247.6
CN(C)c1ccc2c(c1)[N]C=C2C(=O)O: CN(C)c1ccc2c(C(=O)O)c[n-]c2c1 | 265.1
CN(C)c1ccc2c(c1)[N]C=C2C(F)(F)F: CN(C)c1ccc2c(C(F)(F)F)c[n-]c2c1 | 265.9
CN(C)c1ccc2c(c1)[N]C=C2C=O: CN(C)c1ccc2c(C=O)c[n-]c2c1 | 270.7
CN(C)c1ccc2c(c1)[N]C=C2C#N: CN(C)c1ccc2c(C#N)c[n-]c2c1 | 274.1
CN(C)c1ccc2c(C([O])=O)c[nH]c2c1: CN(C)c1ccc2c(C(=O)[O-])c[nH]c2c1 | 328.1